Calculated positions (pm), relaxed molecules. Atoms in the order of the SMILES, hydrogens last

Br[SiH2]OCc1cccs1

{"atoms": ["Br", "Si", "O", "C", "C", "C", "C", "C", "S", "H", "H", "H", "H", "H", "H", "H"],
 "positions": [[276.7, 238.9, -28.1], [118.9, 190.7, 119.7], [127.9, 34.2, 161.4], [125.6, -76.5, 71.2], [6.2, -76.1, -18.6], [-121.4, -115.3, 12.1], [-212.4, -95.8, -95.0], [-151.9, -42.0, -205.3], [14.6, -15.0, -179.1], [144.4, 267.0, 241.9], [-8.7, 226.7, 56.5], [124.3, -165.7, 133.4], [217.7, -76.5, 12.7], [-148.3, -156.2, 108.3], [-317.3, -120.7, -91.0], [-196.5, -17.7, -300.2]]}

Bonds of each atom but hydrogen, with their lengths:
Br1: Si2 221.5
Si2: Br1 221.5, O3 162.2, H10 146.3, H11 146.9
O3: Si2 162.2, C4 142.8
C4: O3 142.8, C5 149.4, H12 108.8, H13 109.1
C5: C4 149.4, C6 137.0, S9 171.9
C6: C5 137.0, C7 141.9, H14 107.9
C7: C6 141.9, C8 136.8, H15 107.9
C8: C7 136.8, S9 170.7, H16 107.6
S9: C5 171.9, C8 170.7

Aromatic bonds: C5:C6, C5:S9, C6:C7, C7:C8, C8:S9

CC(=O)OCOC(=O)CCC#N

{"atoms": ["C", "C", "O", "O", "C", "O", "C", "O", "C", "C", "C", "N", "H", "H", "H", "H", "H", "H", "H", "H", "H"],
 "positions": [[-311.7, -24.2, 2.6], [-202.6, 73.9, -24.7], [-176.6, 124.4, -130.3], [-131.1, 99.5, 89.1], [-18.8, 182.0, 71.0], [85.4, 107.8, 9.8], [159.7, 30.5, 92.5], [154.9, 35.0, 212.1], [249.8, -60.4, 12.9], [183.4, -115.3, -113.7], [57.8, -183.9, -82.9], [-41.7, -235.8, -55.1], [-266.5, -123.2, 9.3], [-360.3, -2.1, 97.2], [-382.9, -22.3, -79.2], [11.1, 214.9, 169.8], [-40.7, 263.3, 2.8], [338.4, -3.6, -15.7], [281.2, -140.6, 79.2], [250.1, -185.5, -163.5], [160.9, -34.6, -183.0]]}

Bonds of each atom but hydrogen, with their lengths:
C1: C2 149.2, H13 109.0, H14 108.6, H15 108.5
C2: C1 149.2, O3 119.9, O4 136.8
O3: C2 119.9
O4: C2 136.8, C5 140.5
C5: O4 140.5, O6 141.8, H16 108.3, H17 108.4
O6: C5 141.8, C7 135.4
C7: O6 135.4, O8 119.8, C9 150.7
O8: C7 119.8
C9: C7 150.7, C10 153.1, H18 109.1, H19 108.7
C10: C9 153.1, C11 146.4, H20 108.9, H21 108.7
C11: C10 146.4, N12 115.6
N12: C11 115.6

Double bonds: C2=O3, C7=O8
Triple bond: C11#N12

CO/C=C\[C@H]1C[C@H]1CC#N

{"atoms": ["C", "O", "C", "C", "C", "C", "C", "C", "C", "N", "H", "H", "H", "H", "H", "H", "H", "H", "H", "H", "H"],
 "positions": [[203.6, 233.0, -11.0], [146.8, 120.6, 54.9], [19.1, 139.1, 95.8], [-60.7, 35.3, 122.4], [-16.2, -104.8, 103.2], [-117.1, -215.4, 91.0], [-38.5, -173.2, -29.8], [-109.5, -98.8, -140.3], [-20.9, -5.5, -210.7], [48.7, 67.9, -266.3], [308.2, 209.5, -27.3], [195.6, 322.1, 51.6], [154.7, 249.5, -106.8], [-12.7, 242.0, 108.8], [-159.7, 56.2, 160.2], [77.4, -130.4, 150.8], [-221.4, -187.0, 93.9], [-94.9, -311.1, 135.7], [40.4, -239.3, -63.0], [-150.8, -168.4, -213.4], [-192.3, -41.1, -99.6]]}

Bonds of each atom but hydrogen, with their lengths:
C1: O2 142.1, H11 108.4, H12 109.2, H13 108.8
O2: C1 142.1, C3 135.4
C3: O2 135.4, C4 133.6, H14 108.5
C4: C3 133.6, C5 148.2, H15 108.0
C5: C4 148.2, C6 150.2, C7 151.2, H16 108.1
C6: C5 150.2, C7 150.2, H17 108.1, H18 107.9
C7: C5 151.2, C6 150.2, C8 151.0, H19 108.2
C8: C7 151.0, C9 146.7, H20 109.1, H21 108.8
C9: C8 146.7, N10 115.4
N10: C9 115.4

Double bond: C3=C4
Triple bond: C9#N10

C3=C4 Z: O2 and C5 on the same side

CC(=O)c1cccc(OP(=O)(O)O)c1

{"atoms": ["C", "C", "O", "C", "C", "C", "C", "C", "O", "P", "O", "O", "O", "C", "H", "H", "H", "H", "H", "H", "H", "H", "H"],
 "positions": [[-126.3, 265.2, 127.5], [16.1, 227.0, 158.6], [89.5, 301.7, 220.0], [66.1, 93.8, 111.7], [197.8, 57.8, 139.7], [247.2, -64.5, 96.7], [165.8, -151.8, 24.9], [35.2, -114.8, -1.9], [-44.7, -206.8, -69.6], [-123.0, -165.9, -200.4], [-217.8, -55.8, -190.2], [-5.5, -144.5, -303.2], [-184.7, -304.4, -241.6], [-16.6, 6.5, 40.9], [-195.5, 194.3, 172.9], [-145.0, 364.7, 166.3], [-143.8, 263.4, 19.9], [259.6, 127.0, 194.9], [349.3, -92.5, 118.3], [202.0, -247.3, -10.2], [-27.6, -77.4, -368.4], [-279.1, -306.8, -224.5], [-119.1, 31.2, 17.4]]}

Bonds of each atom but hydrogen, with their lengths:
C1: C2 150.7, H15 109.0, H16 108.4, H17 109.0
C2: C1 150.7, O3 121.4, C4 149.8
O3: C2 121.4
C4: C2 149.8, C5 139.4, C14 139.5
C5: C4 139.4, C6 138.7, H18 108.0
C6: C5 138.7, C7 139.3, H19 108.1
C7: C6 139.3, C8 138.4, H20 108.0
C8: C7 138.4, O9 139.4, C14 138.7
O9: C8 139.4, P10 157.8
P10: O9 157.8, O11 145.6, O12 157.6, O13 157.1
O11: P10 145.6
O12: P10 157.6, H21 96.1
O13: P10 157.1, H22 96.0
C14: C4 139.5, C8 138.7, H23 108.0

Double bonds: C2=O3, P10=O11
Aromatic bonds: C4:C5, C4:C14, C5:C6, C6:C7, C7:C8, C8:C14

C=C[C@H](CN)OC/C=C/O

{"atoms": ["C", "C", "C", "C", "N", "O", "C", "C", "C", "O", "H", "H", "H", "H", "H", "H", "H", "H", "H", "H", "H", "H", "H"],
 "positions": [[-229.4, 150.6, 136.0], [-145.6, 47.1, 137.0], [-116.3, -37.5, 16.9], [-157.5, -181.8, 38.3], [-133.2, -257.7, -83.8], [23.3, -40.7, -10.8], [72.6, 82.8, -61.0], [214.9, 65.1, -100.5], [313.4, 128.8, -37.5], [446.0, 120.3, -65.7], [-249.3, 208.5, 225.1], [-281.0, 179.5, 45.3], [-93.5, 19.5, 228.1], [-169.8, 1.8, -70.5], [-264.1, -184.2, 61.1], [-103.4, -219.7, 125.9], [-158.1, -354.7, -70.3], [-34.3, -254.9, -104.6], [11.6, 112.7, -147.0], [63.8, 161.4, 14.7], [236.6, -3.2, -182.0], [295.0, 196.4, 44.8], [458.3, 59.5, -139.1]]}

Bonds of each atom but hydrogen, with their lengths:
C1: C2 133.2, H11 108.1, H12 108.3
C2: C1 133.2, C3 149.8, H13 108.5
C3: C2 149.8, C4 151.6, O6 142.4, H14 109.8
C4: C3 151.6, N5 145.8, H15 109.0, H16 109.7
N5: C4 145.8, H17 101.1, H18 101.1
O6: C3 142.4, C7 142.1
C7: O6 142.1, C8 148.7, H19 109.6, H20 109.5
C8: C7 148.7, C9 133.2, H21 108.5
C9: C8 133.2, O10 135.8, H22 108.1
O10: C9 135.8, H23 96.1

Double bonds: C1=C2, C8=C9

C3 [C@H]: H14, C4, O6 anticlockwise seen from C2
C8=C9 E: C7 and O10 on opposite sides

C[C@H](S)N=O

{"atoms": ["C", "C", "S", "N", "O", "H", "H", "H", "H", "H"],
 "positions": [[-118.9, 25.2, 39.8], [21.7, 12.3, -14.7], [22.1, -104.6, -152.2], [107.5, -48.9, 91.4], [212.5, 9.0, 105.6], [-155.4, -71.8, 73.1], [-119.8, 93.8, 124.4], [-185.5, 63.6, -37.1], [65.4, 107.4, -44.5], [150.3, -86.1, -185.9]]}

Bonds of each atom but hydrogen, with their lengths:
C1: C2 151.3, H6 108.9, H7 108.9, H8 108.7
C2: C1 151.3, S3 180.5, N4 149.5, H9 108.8
S3: C2 180.5, H10 133.8
N4: C2 149.5, O5 120.7
O5: N4 120.7

Double bond: N4=O5

C2 [C@H]: H9, S3, N4 anticlockwise seen from C1

FCN1CC1

{"atoms": ["F", "C", "N", "C", "C", "H", "H", "H", "H", "H", "H"],
 "positions": [[-80.4, -17.0, 167.6], [-17.2, 90.1, 103.4], [30.4, 58.6, -26.6], [-48.1, -34.0, -107.0], [82.4, -75.5, -48.9], [66.6, 118.9, 166.4], [-90.7, 169.9, 96.5], [-54.9, -9.1, -211.8], [-136.7, -76.4, -61.8], [170.0, -80.7, -111.9], [78.6, -144.9, 33.9]]}

Bonds of each atom but hydrogen, with their lengths:
F1: C2 140.0
C2: F1 140.0, N3 142.0, H6 108.7, H7 108.7
N3: C2 142.0, C4 145.6, C5 145.5
C4: N3 145.6, C5 148.8, H8 107.9, H9 108.1
C5: N3 145.5, C4 148.8, H10 108.0, H11 108.1

CP(C)[C@H](O)CC(=O)CC#N

{"atoms": ["C", "P", "C", "C", "O", "C", "C", "O", "C", "C", "N", "H", "H", "H", "H", "H", "H", "H", "H", "H", "H", "H", "H"],
 "positions": [[-306.2, -107.5, -79.2], [-143.9, -47.8, -140.1], [-176.1, 132.9, -139.3], [-47.9, -63.0, 17.9], [-113.0, 5.0, 124.2], [94.1, -11.9, -0.7], [177.8, -28.9, 123.3], [138.0, -84.1, 223.3], [318.0, 32.4, 124.5], [382.1, 37.6, -6.5], [431.0, 40.2, -111.2], [-336.2, -55.2, 11.5], [-380.9, -91.8, -156.9], [-300.5, -214.4, -59.0], [-214.6, 166.4, -43.1], [-249.0, 155.0, -217.2], [-85.1, 187.8, -163.3], [-43.4, -170.4, 39.5], [-70.0, -24.0, 205.3], [94.3, 94.4, -27.0], [144.1, -63.5, -83.2], [379.3, -23.6, 194.6], [308.0, 134.1, 162.7]]}

Bonds of each atom but hydrogen, with their lengths:
C1: P2 183.3, H12 108.9, H13 108.9, H14 108.9
P2: C1 183.3, C3 183.5, C4 185.5
C3: P2 183.5, H15 108.9, H16 109.0, H17 109.0
C4: P2 185.5, O5 142.0, C6 152.1, H18 109.6
O5: C4 142.0, H19 96.3
C6: C4 152.1, C7 150.6, H20 109.5, H21 109.4
C7: C6 150.6, O8 121.0, C9 153.0
O8: C7 121.0
C9: C7 153.0, C10 145.9, H22 108.7, H23 109.1
C10: C9 145.9, N11 115.6
N11: C10 115.6

Double bond: C7=O8
Triple bond: C10#N11

C4 [C@H]: H18, O5, C6 anticlockwise seen from P2